Conformers, computed (gas phase, atoms numbered as in the SMILES, hydrogens last, machine-learned potential, ±0.4 kJ/mol)

**CP(C)CO[SiH2]OC(F)(F)F**

conformer: shape, relative energy (kJ/mol)
1: C1-P2-C4-O5 -49°; P2-C4-O5-Si6 -167°; C4-O5-Si6-O7 63°; O5-Si6-O7-C8 51°; Si6-O7-C8-F9 34°, 0.00
2: C1-P2-C4-O5 -52°; P2-C4-O5-Si6 -170°; C4-O5-Si6-O7 -67°; O5-Si6-O7-C8 -176°; Si6-O7-C8-F9 -56°, 6.95
3: C1-P2-C4-O5 -171°; P2-C4-O5-Si6 -90°; C4-O5-Si6-O7 70°; O5-Si6-O7-C8 74°; Si6-O7-C8-F9 78°, 7.61
4: C1-P2-C4-O5 -176°; P2-C4-O5-Si6 163°; C4-O5-Si6-O7 72°; O5-Si6-O7-C8 -92°; Si6-O7-C8-F9 39°, 8.37
5: C1-P2-C4-O5 72°; P2-C4-O5-Si6 164°; C4-O5-Si6-O7 63°; O5-Si6-O7-C8 76°; Si6-O7-C8-F9 84°, 8.59

**C1CN[C@H]2NC[C@H]3NCCC[C@@]23C1**

1: N5 on C4 equatorial; C11 on C12 axial; C7 on C12 equatorial; C6 on C7 axial; C13 on C12 axial; C4 on C12 equatorial, 0.00
2: differs in other angles, 8.39
3: differs in other angles, 15.59
4: differs in other angles, 16.41
5: differs in other angles, 16.56

**C1CN[C@H]2NC[C@@H]3NCCC[C@@]23C1**

1: N5 on C4 equatorial; C11 on C12 axial; C7 on C12 equatorial; C6 on C7 equatorial; C13 on C12 axial; C4 on C12 equatorial, 0.00
2: N5 on C4 equatorial; C11 on C12 axial; C7 on C12 equatorial; C6 on C7 equatorial; C13 on C12 axial; C4 on C12 equatorial, 2.39
3: N5 on C4 equatorial; C11 on C12 axial; C7 on C12 equatorial; C6 on C7 equatorial; C13 on C12 axial; C4 on C12 equatorial, 6.28
4: differs in other angles, 22.38

**N#CCO/C=C/CCl**

1: C2-C3-O4-C5 72°; C3-O4-C5-C6 -3°; C5-C6-C7-Cl8 -114°, 0.00
2: C2-C3-O4-C5 -72°; C3-O4-C5-C6 1°; C5-C6-C7-Cl8 -114°, 2.87
3: C2-C3-O4-C5 180°; C3-O4-C5-C6 -1°; C5-C6-C7-Cl8 -114°, 3.38
4: C2-C3-O4-C5 -72°; C3-O4-C5-C6 4°; C5-C6-C7-Cl8 3°, 6.09
5: C2-C3-O4-C5 65°; C3-O4-C5-C6 167°; C5-C6-C7-Cl8 113°, 7.86

**N#CCO/C=C\CCl**

1: C2-C3-O4-C5 67°; C3-O4-C5-C6 165°; C5-C6-C7-Cl8 -111°, 0.00
2: C2-C3-O4-C5 -67°; C3-O4-C5-C6 -178°; C5-C6-C7-Cl8 -115°, 1.56
3: C2-C3-O4-C5 -68°; C3-O4-C5-C6 167°; C5-C6-C7-Cl8 -119°, 1.63
4: C2-C3-O4-C5 175°; C3-O4-C5-C6 159°; C5-C6-C7-Cl8 -117°, 4.75
5: C2-C3-O4-C5 82°; C3-O4-C5-C6 -3°; C5-C6-C7-Cl8 86°, 9.47

**F/C=C\CCl**

1: C2-C3-C4-Cl5 -117°, 0.00
2: C2-C3-C4-Cl5 0°, 19.20